Geometry, calculated (gas phase, Å, at the energy minimum)

16
C6H7NO2
H 1.560 -1.905 -1.080
C 0.276 -0.763 0.249
C -0.951 0.116 0.153
H 0.010 -1.627 0.862
H -0.379 2.062 0.757
H 1.518 -0.246 -2.975
C -0.670 0.927 2.483
O 1.079 1.117 -1.570
C 1.144 -0.024 -1.963
C 0.725 -1.204 -1.131
O -1.815 -0.070 -0.667
C -1.057 1.288 1.123
H -2.074 1.672 1.104
H 1.072 -0.234 0.769
N -0.356 0.604 3.548
H -0.081 -1.713 -1.662
SMILES: N#CCC(=O)CCC=O

32
C11H14N6O
N 4.081 -2.022 -1.577
C -2.177 3.421 1.004
C -2.657 2.383 0.043
C 3.049 -2.832 0.210
H 0.271 -3.120 -0.143
C 0.857 -1.063 -0.009
N -0.427 -0.534 -0.424
H 2.040 -0.162 -1.594
O 4.868 -2.916 -0.893
C -3.859 2.380 -0.690
H -2.272 3.055 2.028
C 2.964 -1.965 -0.912
C -2.037 1.197 -0.326
H -4.636 3.125 -0.697
H 1.333 -0.403 0.731
H -2.697 -0.284 -1.664
H 2.220 -2.434 2.114
C 1.958 -2.992 1.213
H 1.194 -1.636 -2.045
N -2.869 0.594 -1.207
C 1.759 -1.154 -1.246
N -0.760 3.725 0.779
H -0.103 -2.371 1.401
N 4.215 -3.409 0.211
C -0.771 0.597 0.056
H -0.640 4.123 -0.144
H 1.852 -4.036 1.501
C 0.656 -2.443 0.623
H -2.832 4.294 0.919
H -0.447 4.422 1.441
N -3.983 1.290 -1.447
H -0.152 1.172 0.745
SMILES: NCc1cn[nH]c1/C=N/[C@H]1CCc2nonc2C1

20
C5H10BNO3
C -0.258 2.207 0.009
H -1.940 1.173 0.694
N -1.132 -1.266 0.991
H 1.641 0.292 -0.113
C 0.979 -0.565 0.021
H -1.045 -1.874 -0.851
H 1.006 4.085 -0.106
H -1.932 -0.985 1.544
H 1.366 -1.626 -3.144
C -0.243 -0.135 0.825
H 0.669 1.103 2.023
H 1.537 -1.281 0.635
O -0.487 -1.886 -1.648
C -1.035 0.977 0.116
O 0.127 0.314 2.125
H -1.338 0.636 -0.875
O 1.635 -1.160 -2.349
H -0.648 -1.977 1.527
C 0.422 3.201 -0.041
B 0.675 -1.234 -1.384
SMILES: C#CC[C@](N)(O)CB(O)O